## Tautomers, calculated (gas phase, 298.15 K, ±0.02 eV)

| tautomer A | tautomer B | ΔH (A to B) (eV) | ΔG (A to B) (eV) |
| --- | --- | --- | --- |
| CC(=O)C=CCO | C=C(O)C=CCO | 0.435 | 0.463 |
| CC(=O)C=CCOC(C)=O | C=C(O)C=CCOC(=C)O | 1.560 | 1.619 |
| CC(=O)C=CCOC(C)=O | C=C(O)OCC=CC(C)=O | 1.126 | 1.153 |
| CC(=O)C=CCOC(C)=O | C=C(O)C=CCOC(C)=O | 0.429 | 0.456 |